**Bonds broken and formed, computed (isolated molecules, 298.15 K, bond dissociation enthalpies in kJ/mol, from a machine-learned potential, ±2 kJ/mol)**

CC(Br)c1cccs1 + ClCl -> Cl + CC(Br)c1ccc(Cl)s1
Broken: H-C in CC(Br)c1cccs1 492, Cl-Cl in ClCl 242
Formed: H-Cl in Cl 431, C-Cl in CC(Br)c1ccc(Cl)s1 409
ΔH = 734 - 840 = -106 kJ/mol

C=C(C)C=CCc1ccccc1 + Cl -> C=C(C)C=CCCl + c1ccccc1
Broken: C-C in C=C(C)C=CCc1ccccc1 350, Cl-H in Cl 431
Formed: C-Cl in C=C(C)C=CCCl 273, C-H in c1ccccc1 471
ΔH = 781 - 744 = 37 kJ/mol